## Computed geometry (isolated molecules, Å, at the energy minimum)

33
C10H15ClN6O
C 0.7330 -0.0046 2.6715
H 0.5117 -0.7654 3.4312
C 0.6012 1.2371 -2.6052
N 0.3886 2.0698 -3.6418
H 0.6035 0.4942 -0.2682
H 2.4344 -0.6418 1.7821
H -0.5113 -0.5662 -2.4247
H 0.2420 -2.0745 -0.8184
C -1.5468 -0.1681 1.4801
C -1.9972 -1.3015 2.2949
O -1.7688 0.9791 -2.3561
H -0.4930 2.2808 -4.0780
H -0.8071 -2.7962 0.3807
N 2.4781 2.2112 -3.2895
C -0.5523 0.6979 2.2582
H -1.0576 1.0678 3.1499
N -2.2947 -2.2115 2.9438
C 1.9536 1.3335 -2.3893
H 0.6537 -2.4541 2.1173
N -0.3638 0.4395 -0.5644
C -0.5103 0.4425 -1.9925
H 1.3708 0.7458 3.1370
H -0.3253 1.5494 1.6200
H 2.5706 0.8411 -1.6593
C -1.0237 -0.6685 0.1092
H -1.9822 1.6212 -1.6693
N 1.5207 2.6586 -4.0500
H -1.9122 -0.9128 -0.4742
Cl -2.9987 0.8561 1.1703
C 0.9785 -1.9341 1.2092
H 1.8126 -2.5015 0.7996
N 1.4557 -0.5872 1.5400
C -0.1638 -1.9374 0.1859
SMILES: N#C[C@@]1(Cl)CCNCC[C@@H]1N[C@@H](O)c1cnn[nH]1